Deprotonation enthalpy by substituent (computed, gas phase, 298.15 K, ±0.02 eV)

substituent: molecule, product, deprotonation enthalpy (eV)
4-cyanophenyl: COC(O)(Cc1ccc(C#N)cc1)OC, COC([O-])(Cc1ccc(C#N)cc1)OC, 14.850
methylsulfonyl: COC(O)(CS(C)(=O)=O)OC, COC([O-])(CS(C)(=O)=O)OC, 14.869
fluoromethyl: COC(O)(CCF)OC, COC([O-])(CCF)OC, 15.164
2-thienyl: COC(O)(Cc1cccs1)OC, COC([O-])(Cc1cccs1)OC, 15.191
tert-butyl: COC(O)(CC(C)(C)C)OC, COC([O-])(CC(C)(C)C)OC, 15.219
methoxycarbonyl: COC(=O)CC(O)(OC)OC, COC(=O)CC([O-])(OC)OC, 15.303
vinyl: C=CCC(O)(OC)OC, C=CCC([O-])(OC)OC, 15.327
methoxy: COCC(O)(OC)OC, COCC([O-])(OC)OC, 15.335